Bond lengths and angles (calculated, isolated molecules, atoms numbered as in the SMILES, hydrogens last)

C=CC[C@@H]1C[C@H]1CN:

bond	length (Å)
C1=C2	1.332
C2-C3	1.498
C3-C4	1.509
C4-C5	1.504
C5-C6	1.503
C6-C7	1.499
C7-N8	1.462
C6-C4	1.502

angle	value (degrees)
C1-C2-C3	124.5
C2-C3-C4	111.4
C3-C4-C5	120.5
C3-C4-C6	119.5
C5-C4-C6	60.0
C4-C5-C6	60.0
C5-C6-C7	120.2
C5-C6-C4	60.0
C7-C6-C4	119.1
C6-C7-N8	109.5

C=C[C@@H](S/C=C/[N+](=O)[O-])[C@@H]1CO1:

bond	length (Å)
C1=C2	1.332
C2-C3	1.498
C3-S4	1.830
S4-C5	1.729
C5=C6	1.334
C6-N7	1.447
N7=O8	1.226
N7-O9	1.224
C3-C10	1.503
C10-C11	1.458
C11-O12	1.433
O12-C10	1.426

angle	value (degrees)
C1-C2-C3	124.6
C2-C3-S4	111.1
C2-C3-C10	114.6
S4-C3-C10	109.9
C3-S4-C5	100.4
S4-C5-C6	123.1
C5-C6-N7	119.4
C6-N7-O8	115.8
C6-N7-O9	119.3
O8-N7-O9	124.9
C3-C10-C11	121.0
C3-C10-O12	115.3
C11-C10-O12	59.6
C10-C11-O12	59.1

CC[C@@H]1CC[C@H]2CCCCC[C@@H]21:

bond	length (Å)
C1-C2	1.523
C2-C3	1.529
C3-C4	1.531
C4-C5	1.532
C5-C6	1.548
C6-C7	1.527
C7-C8	1.534
C8-C9	1.532
C9-C10	1.530
C10-C11	1.526
C11-C12	1.523
C12-C3	1.541
C12-C6	1.545

angle	value (degrees)
C1-C2-C3	113.3
C2-C3-C4	112.8
C2-C3-C12	113.3
C4-C3-C12	101.1
C3-C4-C5	103.7
C4-C5-C6	105.0
C5-C6-C7	112.1
C5-C6-C12	105.7
C7-C6-C12	113.9
C6-C7-C8	115.7
C7-C8-C9	115.9
C8-C9-C10	113.5
C9-C10-C11	116.0
C10-C11-C12	114.6